# Calculated reaction thermochemistry (isolated molecules, 298.15 K, machine-learned potential, ±2 kJ/mol)

{"reaction": "NC(=O)CC=NCCl + chlorine, ClCl ⇌ NC(=O)C(Cl)C=NCCl + hydrogen chloride, Cl", "type": "chlorination of a saturated carbon", "reaction_enthalpy_kj_per_mol": -104}
{"reaction": "NC(=O)CC=NCCl + chlorine, ClCl ⇌ NC(=O)CC=NC(Cl)Cl + hydrogen chloride, Cl", "type": "chlorination of a saturated carbon", "reaction_enthalpy_kj_per_mol": -112}
{"reaction": "NC(=O)CC=NCCl + methane, C ⇌ acetamide, CC(N)=O + CC=NCCl", "type": "exchange of groups with methane", "reaction_enthalpy_kj_per_mol": 11}
{"reaction": "NC(=O)CC=NCCl + hydrogen, [H][H] ⇌ NC(=O)CCNCCl", "type": "hydrogenation of the C=N bond", "reaction_enthalpy_kj_per_mol": -114}
{"reaction": "NC(=O)CC=NCF + water, O ⇌ ammonia, N + O=C(O)CC=NCF", "type": "hydrolysis of the C(=O)-N bond", "reaction_enthalpy_kj_per_mol": 10}
{"reaction": "NC(=O)CC=NCF + methane, C ⇌ CCC=NCF + formamide, NC=O", "type": "exchange of groups with methane", "reaction_enthalpy_kj_per_mol": 35}
{"reaction": "NC(=O)CC=NCF + chlorine, ClCl ⇌ NC(=O)C(Cl)C=NCF + hydrogen chloride, Cl", "type": "chlorination of a saturated carbon", "reaction_enthalpy_kj_per_mol": -107}
{"reaction": "NC(=O)CC=NCF + chlorine, ClCl ⇌ NC(=O)CC=NC(F)Cl + hydrogen chloride, Cl", "type": "chlorination of a saturated carbon", "reaction_enthalpy_kj_per_mol": -120}
{"reaction": "NC(=O)CC=NCO + chlorine, ClCl ⇌ NC(=O)CC=NC(O)Cl + hydrogen chloride, Cl", "type": "chlorination of a saturated carbon", "reaction_enthalpy_kj_per_mol": -139}
{"reaction": "NC(=O)CC=NCO + water, O ⇌ ammonia, N + O=C(O)CC=NCO", "type": "hydrolysis of the C(=O)-N bond", "reaction_enthalpy_kj_per_mol": 6}
{"reaction": "NC(=O)CC=NCO + methane, C ⇌ C=NCO + CCC(N)=O", "type": "exchange of groups with methane", "reaction_enthalpy_kj_per_mol": 36}
{"reaction": "NC(=O)CC=NCO ⇌ NC(=O)CC=NC=O + hydrogen, [H][H]", "type": "loss of hydrogen from the alcohol", "reaction_enthalpy_kj_per_mol": 50}
{"reaction": "NC(=O)CC=NCS + chlorine, ClCl ⇌ NC(=O)CC=NC(S)Cl + hydrogen chloride, Cl", "type": "chlorination of a saturated carbon", "reaction_enthalpy_kj_per_mol": -112}
{"reaction": "NC(=O)CC=NCS + chlorine, ClCl ⇌ NC(=O)C(Cl)C=NCS + hydrogen chloride, Cl", "type": "chlorination of a saturated carbon", "reaction_enthalpy_kj_per_mol": -106}
{"reaction": "NC(=O)CC=NCS + methane, C ⇌ CCC=NCS + formamide, NC=O", "type": "exchange of groups with methane", "reaction_enthalpy_kj_per_mol": 37}
{"reaction": "NC(=O)CC=NCS + hydrogen, [H][H] ⇌ NC(=O)CCNCS", "type": "hydrogenation of the C=N bond", "reaction_enthalpy_kj_per_mol": -95}
{"reaction": "NCC=NCC(F)(F)F + chlorine, ClCl ⇌ NCC=NC(Cl)C(F)(F)F + hydrogen chloride, Cl", "type": "chlorination of a saturated carbon", "reaction_enthalpy_kj_per_mol": -115}
{"reaction": "NCC=NCC(F)(F)F + hydrogen, [H][H] ⇌ NCCNCC(F)(F)F", "type": "hydrogenation of the C=N bond", "reaction_enthalpy_kj_per_mol": -91}
{"reaction": "NCC=NCC(F)(F)F + chlorine, ClCl ⇌ NC(Cl)C=NCC(F)(F)F + hydrogen chloride, Cl", "type": "chlorination of a saturated carbon", "reaction_enthalpy_kj_per_mol": -139}
{"reaction": "NCC=NCC(F)(F)F + methane, C ⇌ CC(F)(F)F + CN=CCN", "type": "exchange of groups with methane", "reaction_enthalpy_kj_per_mol": 2}
{"reaction": "NCC=NCC(N)=O + chlorine, ClCl ⇌ NC(=O)CN=CC(N)Cl + hydrogen chloride, Cl", "type": "chlorination of a saturated carbon", "reaction_enthalpy_kj_per_mol": -141}
{"reaction": "NCC=NCC(N)=O + methane, C ⇌ acetamide, CC(N)=O + CN=CCN", "type": "exchange of groups with methane", "reaction_enthalpy_kj_per_mol": 21}
{"reaction": "NCC=NCC(N)=O + methane, C ⇌ CC=NCC(N)=O + methylamine, CN", "type": "exchange of groups with methane", "reaction_enthalpy_kj_per_mol": 17}
{"reaction": "NCC=NCC(N)=O + water, O ⇌ ammonia, N + NCC=NCC(=O)O", "type": "hydrolysis of the C(=O)-N bond", "reaction_enthalpy_kj_per_mol": 18}